# Geometry (computed, isolated molecules, Å, at the energy minimum)

41
C15H17N5O3S
C 1.730 0.156 -1.353
N -2.227 -2.445 3.092
H -1.955 -0.429 -3.929
H 2.162 0.025 -2.332
H 3.973 -0.111 1.966
S 0.006 0.781 2.831
H -1.118 1.061 0.242
C -0.062 0.511 -3.526
H 0.685 2.995 -2.554
H 0.837 -2.069 3.170
N -0.170 -1.932 3.160
O -4.510 -0.976 3.123
C 2.927 -0.184 2.258
H -1.117 0.178 -5.367
H -3.321 0.648 3.243
H 1.727 3.470 -4.007
C -0.085 0.768 0.108
N 4.962 -0.879 -0.601
N -1.023 -2.949 3.220
H -1.907 1.312 -4.264
H -4.286 -1.914 3.151
H -3.442 -0.761 0.712
C -0.808 -0.753 2.969
C 0.723 0.542 1.213
H 1.250 1.339 -5.073
C -3.365 -0.281 2.676
O 2.645 -1.520 2.708
C 0.832 1.573 -4.100
H 2.728 0.525 3.060
C -2.137 -1.103 2.928
H 0.461 -0.451 -3.532
H 3.389 -1.820 3.235
C 3.872 -0.522 -0.435
C 1.095 2.741 -3.522
C 0.414 0.570 -1.181
N -3.400 0.082 1.273
C -1.346 0.382 -4.322
C 2.050 0.111 1.077
H -4.252 0.599 1.093
C 2.523 -0.076 -0.226
O -0.459 0.805 -2.186

Structure: C=C[C@H](C)Oc1cc(C#N)c(CO)c(Sc2[nH]nnc2[C@@H](N)O)c1